## Conformers, calculated (gas phase, atoms numbered as in the SMILES, hydrogens last, from a machine-learned potential, ±0.4 kJ/mol)

### CC(=O)N[C@@H]1CCCC[C@@H]2CCS[C@H]21

conformer: shape | ΔE (kJ/mol)
- 1: C1-C2-N4-C5 -174°; C2-N4-C5-C6 -80° | 0.00
- 2: C1-C2-N4-C5 -173°; C2-N4-C5-C6 -79° | 0.03
- 3: C1-C2-N4-C5 170°; C2-N4-C5-C6 64° | 0.19
- 4: C1-C2-N4-C5 -176°; C2-N4-C5-C6 -77° | 7.07
- 5: C1-C2-N4-C5 -8°; C2-N4-C5-C6 -100° | 10.15

### CC(=O)N[C@@H]1CCCC[C@H]2CCS[C@@H]21

- 1: C1-C2-N4-C5 -168°; C2-N4-C5-C6 -71° | 0.00
- 2: C1-C2-N4-C5 -167°; C2-N4-C5-C6 -72° | 0.26
- 3: C1-C2-N4-C5 -167°; C2-N4-C5-C6 -71° | 0.29
- 4: C1-C2-N4-C5 -168°; C2-N4-C5-C6 -75° | 3.17
- 5: C1-C2-N4-C5 172°; C2-N4-C5-C6 67° | 4.71

### CC(=O)N[C@@H]1CCCC[C@H]2CCS[C@H]21

- 1: C1-C2-N4-C5 -174°; C2-N4-C5-C6 -77° | 0.00
- 2: C1-C2-N4-C5 174°; C2-N4-C5-C6 61° | 2.02
- 3: C1-C2-N4-C5 169°; C2-N4-C5-C6 64° | 7.90
- 4: C1-C2-N4-C5 173°; C2-N4-C5-C6 63° | 10.81

### CC(=O)N[C@@H]1CCCC[C@@H]2CS[C@H](Cn3cnnn3)[C@@H]21

- 1: C1-C2-N4-C5 -173°; C2-N4-C5-C6 -129°; S12-C13-C14-N15 60°; C13-C14-N15-C16 -107° | 0.00
- 2: C1-C2-N4-C5 175°; C2-N4-C5-C6 -110°; S12-C13-C14-N15 179°; C13-C14-N15-C16 127° | 0.44
- 3: C1-C2-N4-C5 177°; C2-N4-C5-C6 -110°; S12-C13-C14-N15 178°; C13-C14-N15-C16 126° | 1.20
- 4: C1-C2-N4-C5 180°; C2-N4-C5-C6 -114°; S12-C13-C14-N15 -180°; C13-C14-N15-C16 127° | 4.16
- 5: C1-C2-N4-C5 -178°; C2-N4-C5-C6 -75°; S12-C13-C14-N15 162°; C13-C14-N15-C16 -111° | 17.29

### CC(=O)N[C@@H]1CCCC[C@@H]2NCC[C@@]21NO

- 1: C1-C2-N4-C5 -172°; C2-N4-C5-C6 -72°; C13-C14-N15-O16 172°; C14-N15-O16-H37 120° | 0.00
- 2: C1-C2-N4-C5 178°; C2-N4-C5-C6 -74°; C13-C14-N15-O16 -72°; C14-N15-O16-H37 125°; hydrogen bond N4-H···N11 2.14 Å | 5.34
- 3: C1-C2-N4-C5 177°; C2-N4-C5-C6 -148°; C13-C14-N15-O16 -177°; C14-N15-O16-H37 -130° | 8.01
- 4: C1-C2-N4-C5 -176°; C2-N4-C5-C6 -81°; C13-C14-N15-O16 65°; C14-N15-O16-H37 -127°; hydrogen bond N4-H···N11 1.98 Å | 13.38

### CC(=O)N[C@@H]1CCCC[C@@H]2NCC[C@]21NO

- 1: C1-C2-N4-C5 -174°; C2-N4-C5-C6 -125°; C13-C14-N15-O16 59°; C14-N15-O16-H37 138° | 0.00
- 2: C1-C2-N4-C5 -175°; C2-N4-C5-C6 -122°; C13-C14-N15-O16 61°; C14-N15-O16-H37 136° | 8.52
- 3: C1-C2-N4-C5 176°; C2-N4-C5-C6 -123°; C13-C14-N15-O16 165°; C14-N15-O16-H37 128° | 9.51
- 4: C1-C2-N4-C5 175°; C2-N4-C5-C6 -129°; C13-C14-N15-O16 -38°; C14-N15-O16-H37 -53°; hydrogen bond O16-H···N11 1.95 Å | 13.09
- 5: C1-C2-N4-C5 -1°; C2-N4-C5-C6 -95°; C13-C14-N15-O16 -59°; C14-N15-O16-H37 126° | 17.03